Calculated reaction enthalpies from bond strengths (isolated molecules, 298.15 K, bond dissociation enthalpies in kcal/mol, from a machine-learned potential, ±0.5 kcal/mol)

CC(=O)NCC(O)CN(C)C + S → CC(=O)NS + CC(O)CN(C)C; broken N-C in CC(=O)NCC(O)CN(C)C 98.8, S-H in S 90.9; formed N-S in CC(=O)NS 72.6, C-H in CC(O)CN(C)C 102.7; ΔH 189.7 - 175.3 = 14.4 kcal/mol

CC(=O)NCC(O)CS + O → CC(=O)NC(O)C(O)CS + [H][H]; broken C-H in CC(=O)NCC(O)CS 93.6, O-H in O 118.6; formed C-O in CC(=O)NC(O)C(O)CS 94.7, H-H in [H][H] 104.1; ΔH 212.2 - 198.8 = 13.4 kcal/mol

CC(=O)OCC(O)CBr + OO → CC(=O)OCC(O)C(O)Br + O; broken C-H in CC(=O)OCC(O)CBr 100.2, O-O in OO 50.1; formed C-O in CC(=O)OCC(O)C(O)Br 98.7, H-O in O 118.6; ΔH 150.3 - 217.3 = -67.0 kcal/mol

CC(=O)OCC(O)CC(F)(F)F + N → NC(F)(F)F + CC(=O)OCC(C)O; broken C-C in CC(=O)OCC(O)CC(F)(F)F 100.9, N-H in N 107.2; formed C-N in NC(F)(F)F 104.3, C-H in CC(=O)OCC(C)O 102.9; ΔH 208.1 - 207.2 = 0.9 kcal/mol